Vibrations of O=C(O[C@H]1COC[C@@H]2CSCCC[C@H]21)N1CCC[C@H]2OCN[C@@H]21, C16H26N2O4S, computed (isolated molecules, harmonic)

Harmonic vibrations (cm^-1): 19, 28, 36, 60, 83, 96, 104, 116, 133, 150, 177, 189, 196, 225, 243, 272, 306, 311, 334, 337, 359, 378, 398, 404, 419, 438, 454, 484, 505, 555, 593, 601, 614, 671, 713, 715, 738, 767, 792, 797, 805, 845, 854, 868, 874, 889, 902, 908, 921, 938, 962, 976, 985, 989, 1018, 1024, 1032, 1048, 1062, 1071, 1085, 1088, 1102, 1130, 1133, 1139, 1142, 1168, 1172, 1182, 1184, 1212, 1217, 1227, 1230, 1241, 1251, 1257, 1261, 1272, 1294, 1296, 1306, 1310, 1313, 1333, 1335, 1341, 1349, 1353, 1362, 1373, 1376, 1386, 1391, 1392, 1400, 1407, 1412, 1414, 1423, 1425, 1447, 1460, 1467, 1468, 1486, 1490, 1495, 1497, 1507, 1514, 1526, 1542, 1765, 2965, 2970, 2981, 2999, 3016, 3019, 3024, 3031, 3035, 3044, 3047, 3056, 3056, 3060, 3065, 3069, 3072, 3091, 3094, 3098, 3098, 3108, 3118, 3133, 3145, 3498
Zero-point energy: 1119 kJ/mol
Entropy at 298.15 K (vibrations below 60 cm^-1 counted as 60): 621.5 J/(mol K)
Rotational constants (GHz): 0.407, 0.144, 0.133